Bond strengths, computed (gas phase, 298.15 K, from a machine-learned potential, ±2 kJ/mol)

CC(C)c1ccnc(C=O)c1:

{"bond": "C-C", "radicals_formed": "[CH3] (methyl radical) + C[CH]c1ccnc(C=O)c1", "bond_dissociation_enthalpy_kj_per_mol": 324}
{"bond": "C-C", "radicals_formed": "C[CH]C (isopropyl radical) + O=Cc1c[c]ccn1", "bond_dissociation_enthalpy_kj_per_mol": 425}
{"bond": "C-C", "radicals_formed": "CC(C)c1c[c]ncc1 + [CH]=O (formyl radical)", "bond_dissociation_enthalpy_kj_per_mol": 394}
{"bond": "C-H", "radicals_formed": "[CH2]C(C)c1ccnc(C=O)c1 + [H] (hydrogen atom)", "bond_dissociation_enthalpy_kj_per_mol": 426}
{"bond": "C-H", "radicals_formed": "C[C](C)c1ccnc(C=O)c1 + [H] (hydrogen atom)", "bond_dissociation_enthalpy_kj_per_mol": 363}
{"bond": "C-H", "radicals_formed": "CC(C)c1[c]cnc(C=O)c1 + [H] (hydrogen atom)", "bond_dissociation_enthalpy_kj_per_mol": 473}
{"bond": "C-H", "radicals_formed": "CC(C)c1c[c]nc(C=O)c1 + [H] (hydrogen atom)", "bond_dissociation_enthalpy_kj_per_mol": 451}
{"bond": "C-H", "radicals_formed": "CC(C)c1ccnc([C]=O)c1 + [H] (hydrogen atom)", "bond_dissociation_enthalpy_kj_per_mol": 391}
{"bond": "C-H", "radicals_formed": "CC(C)c1[c]c(C=O)ncc1 + [H] (hydrogen atom)", "bond_dissociation_enthalpy_kj_per_mol": 479}

CC(C)c1ccnc(CO)c1:

{"bond": "C-C", "radicals_formed": "[CH3] (methyl radical) + C[CH]c1ccnc(CO)c1", "bond_dissociation_enthalpy_kj_per_mol": 324}
{"bond": "C-C", "radicals_formed": "C[CH]C (isopropyl radical) + OCc1c[c]ccn1", "bond_dissociation_enthalpy_kj_per_mol": 424}
{"bond": "C-C", "radicals_formed": "CC(C)c1c[c]ncc1 + [CH2]O", "bond_dissociation_enthalpy_kj_per_mol": 410}
{"bond": "C-O", "radicals_formed": "[CH2]c1cc(C(C)C)ccn1 + [OH] (hydroxyl radical)", "bond_dissociation_enthalpy_kj_per_mol": 356}
{"bond": "C-H", "radicals_formed": "[CH2]C(C)c1ccnc(CO)c1 + [H] (hydrogen atom)", "bond_dissociation_enthalpy_kj_per_mol": 426}
{"bond": "C-H", "radicals_formed": "C[C](C)c1ccnc(CO)c1 + [H] (hydrogen atom)", "bond_dissociation_enthalpy_kj_per_mol": 364}
{"bond": "C-H", "radicals_formed": "CC(C)c1[c]cnc(CO)c1 + [H] (hydrogen atom)", "bond_dissociation_enthalpy_kj_per_mol": 474}
{"bond": "C-H", "radicals_formed": "CC(C)c1c[c]nc(CO)c1 + [H] (hydrogen atom)", "bond_dissociation_enthalpy_kj_per_mol": 453}
{"bond": "C-H", "radicals_formed": "CC(C)c1ccnc([CH]O)c1 + [H] (hydrogen atom)", "bond_dissociation_enthalpy_kj_per_mol": 334}
{"bond": "O-H", "radicals_formed": "CC(C)c1ccnc(C[O])c1 + [H] (hydrogen atom)", "bond_dissociation_enthalpy_kj_per_mol": 445}
{"bond": "C-H", "radicals_formed": "CC(C)c1[c]c(CO)ncc1 + [H] (hydrogen atom)", "bond_dissociation_enthalpy_kj_per_mol": 472}

CC(C)c1ccnc(Cl)c1:

{"bond": "C-C", "radicals_formed": "[CH3] (methyl radical) + C[CH]c1ccnc(Cl)c1", "bond_dissociation_enthalpy_kj_per_mol": 324}
{"bond": "C-C", "radicals_formed": "C[CH]C (isopropyl radical) + Clc1c[c]ccn1", "bond_dissociation_enthalpy_kj_per_mol": 426}
{"bond": "C-Cl", "radicals_formed": "CC(C)c1c[c]ncc1 + [Cl] (chlorine atom)", "bond_dissociation_enthalpy_kj_per_mol": 389}
{"bond": "C-H", "radicals_formed": "[CH2]C(C)c1ccnc(Cl)c1 + [H] (hydrogen atom)", "bond_dissociation_enthalpy_kj_per_mol": 426}
{"bond": "C-H", "radicals_formed": "C[C](C)c1ccnc(Cl)c1 + [H] (hydrogen atom)", "bond_dissociation_enthalpy_kj_per_mol": 363}
{"bond": "C-H", "radicals_formed": "CC(C)c1[c]cnc(Cl)c1 + [H] (hydrogen atom)", "bond_dissociation_enthalpy_kj_per_mol": 475}
{"bond": "C-H", "radicals_formed": "CC(C)c1c[c]nc(Cl)c1 + [H] (hydrogen atom)", "bond_dissociation_enthalpy_kj_per_mol": 453}
{"bond": "C-H", "radicals_formed": "CC(C)c1[c]c(Cl)ncc1 + [H] (hydrogen atom)", "bond_dissociation_enthalpy_kj_per_mol": 476}

CC(C)c1ccnc(F)c1:

{"bond": "C-C", "radicals_formed": "[CH3] (methyl radical) + C[CH]c1ccnc(F)c1", "bond_dissociation_enthalpy_kj_per_mol": 323}
{"bond": "C-C", "radicals_formed": "C[CH]C (isopropyl radical) + Fc1c[c]ccn1", "bond_dissociation_enthalpy_kj_per_mol": 426}
{"bond": "C-F", "radicals_formed": "CC(C)c1c[c]ncc1 + [F] (fluorine atom)", "bond_dissociation_enthalpy_kj_per_mol": 529}
{"bond": "C-H", "radicals_formed": "[CH2]C(C)c1ccnc(F)c1 + [H] (hydrogen atom)", "bond_dissociation_enthalpy_kj_per_mol": 426}
{"bond": "C-H", "radicals_formed": "C[C](C)c1ccnc(F)c1 + [H] (hydrogen atom)", "bond_dissociation_enthalpy_kj_per_mol": 363}
{"bond": "C-H", "radicals_formed": "CC(C)c1[c]cnc(F)c1 + [H] (hydrogen atom)", "bond_dissociation_enthalpy_kj_per_mol": 479}
{"bond": "C-H", "radicals_formed": "CC(C)c1c[c]nc(F)c1 + [H] (hydrogen atom)", "bond_dissociation_enthalpy_kj_per_mol": 454}
{"bond": "C-H", "radicals_formed": "CC(C)c1[c]c(F)ncc1 + [H] (hydrogen atom)", "bond_dissociation_enthalpy_kj_per_mol": 479}